Calculated geometry (gas phase, Å, at the energy minimum):

O=C1C=CC(=O)C(Cc2ccccc2)=C1, C13H10O2

25
O=C1C=CC(=O)C(Cc2ccccc2)=C1
H -0.765 0.464 2.486
H 1.506 0.701 1.519
C -1.838 -1.394 2.416
C -0.816 -0.526 2.049
C 1.602 2.722 -2.097
C 1.230 0.037 0.697
H 2.388 3.404 -2.390
H -1.103 0.154 -0.836
C -0.615 1.700 -2.291
O -1.685 1.632 -2.872
H -2.699 -3.342 2.143
H -2.578 -1.078 3.138
C 1.901 1.853 -0.940
C 0.074 -2.193 0.570
C 0.859 0.891 -0.485
C -1.906 -2.666 1.858
C 0.426 2.653 -2.732
C -0.317 0.836 -1.132
H 2.144 -0.505 0.445
C 0.151 -0.916 1.123
H -0.990 -4.053 0.499
O 2.978 1.923 -0.372
C -0.946 -3.064 0.934
H 0.821 -2.506 -0.149
H 0.180 3.272 -3.583

Rotational constants (GHz): 1.126, 0.369, 0.308

O=C(C/N=N/c1ccccn1)c1ncc(Br)c(Sc2c[nH]cn2)n1, C14H10BrN7OS

34
O=C(C/N=N/c1ccccn1)c1ncc(Br)c(Sc2c[nH]cn2)n1
N -2.463 2.339 2.434
C -1.642 2.076 1.421
H 3.043 -3.427 -1.804
N 1.179 0.989 0.677
C 2.262 -0.843 -0.010
C -3.997 0.891 1.333
C 3.182 -2.491 1.438
C 0.700 2.342 0.364
N -1.694 0.676 -2.856
C 2.938 -2.822 -0.914
C 3.338 -3.307 0.324
C -1.954 -0.294 -1.917
H 3.766 -4.295 0.405
H 3.489 -2.830 2.417
N -1.870 1.272 0.383
C -3.058 0.674 0.318
O -0.058 3.666 2.192
C 2.631 -1.230 1.276
H 1.048 -0.921 -2.579
H -0.701 -1.953 -1.099
N 0.075 -0.641 -2.610
H 0.088 1.012 -3.964
H 1.552 3.017 0.441
H 2.484 -0.551 2.101
C -0.307 2.781 1.412
N 1.720 0.454 -0.305
Br -5.682 0.070 1.301
C -0.460 0.439 -3.237
C -0.871 -1.115 -1.750
H -4.340 1.911 3.189
C -3.646 1.728 2.379
N 2.415 -1.605 -1.091
H 0.282 2.368 -0.642
S -3.450 -0.382 -1.028

Rotational constants (GHz): 0.284, 0.113, 0.102

O=C(C/N=N\c1ccccn1)c1ncc(Br)c(Sc2c[nH]cn2)n1, C14H10BrN7OS

34
O=C(C/N=N\c1ccccn1)c1ncc(Br)c(Sc2c[nH]cn2)n1
N 1.058 -0.697 1.708
H -1.352 3.347 -0.287
C -0.596 -1.111 0.086
O -1.337 -3.085 -1.024
C -1.449 -0.812 4.421
S 1.810 1.631 -3.451
N 0.522 2.397 0.117
C -0.510 -1.246 3.500
C -0.677 -2.077 -1.085
C 0.109 -1.699 -2.316
N -0.150 2.819 -1.958
H -1.481 2.432 3.485
C 1.047 -2.233 -4.285
C 1.220 -0.025 -3.393
N 0.336 -2.637 -3.230
H 2.382 1.426 -0.334
C 1.082 2.206 -1.974
H -2.542 0.910 5.131
H -0.855 -0.103 -0.244
H 0.422 2.182 1.105
C 0.002 -0.310 2.607
H -0.176 -2.272 3.459
N 0.504 -0.431 -2.349
C -1.819 0.530 4.426
C -0.452 2.910 -0.684
C 1.512 1.938 -0.701
N -0.325 0.978 2.601
C 1.515 -0.934 -4.414
N 0.810 -1.065 0.549
H 1.257 -2.966 -5.053
H -1.281 -1.446 0.863
Br 2.529 -0.430 -5.907
H -1.883 -1.506 5.126
C -1.229 1.380 3.506

Rotational constants (GHz): 0.405, 0.101, 0.086